Spider of single atoms of H and Li, H21Li17, computed

Start (Å):
Li (1.05, 1.34, -0.01); H (-0.31, 1.45, -0.06); Li (-1.41, 0.69, -0.13); H (-1.27, -0.69, 0.05); Li (-0.41, -1.62, 0.04); H (1.02, -1.41, 0.02); Li (3.02, 1.32, 0.80); H (4.29, 1.82, 1.40); H (5.21, 2.15, 0.10); H (6.26, 2.64, -1.09); H (1.29, 2.96, 0.88); Li (1.78, 4.36, 1.35); Li (2.14, 5.36, 0.06); H (2.48, 6.43, -1.14); Li (-1.25, 3.02, 0.85); H (-1.79, 4.34, 1.34); H (-2.22, 5.22, 0.21); Li (-2.68, 6.35, -1.11); Li (-3.04, 1.19, 0.75); H (-4.24, 1.74, 1.35); Li (-5.40, 2.12, 0.09); Li (-6.24, 2.60, -1.14); H (-2.98, -1.32, 0.89); H (-4.38, -1.84, 1.40); H (-5.27, -2.34, 0.16); Li (-6.27, -2.56, -1.14); Li (-1.26, -2.97, 0.85); H (-1.72, -4.27, 1.30); H (-2.28, -5.41, 0.17); Li (-2.53, -6.31, -1.26); Li (1.28, -2.88, 0.75); H (1.93, -4.36, 1.39); H (2.11, -5.34, 0.07); H (2.69, -6.33, -1.18); H (2.98, -1.11, 0.78); H (4.29, -1.79, 1.26); Li (5.31, -2.20, 0.12); Li (6.23, -2.44, -0.99)

Relaxed: H13Li17 and 4 H2
Energy released: 944 kcal/mol, ±2%

Heated to 2200 K, 1.5 ps at each temperature: H3Li8, HLi3, HLi2, 4 HLi, 4 H2 (hydrogen) and 4 H